Relaxed molecules, calculated positions (pm). Atoms in the order of the SMILES, hydrogens last

atom  x (pm)  y (pm)  z (pm)
C1    329.8   395.1   31.4
C2    262.9   291.8   -21.4
C3    213.7   296.6   -163.2
C4    233.2   170.1   57.9
C5    316.3   130.8   163.9
C6    286.4   18.0    238.5
C7    173.7   -57.9   208.7
C8    90.0    -22.3   103.0
C9    -27.4   -105.4  75.1
C10   -115.0  -88.2   -25.2
C11   -232.8  -170.7  -52.5
C12   -276.2  -273.2  32.6
C13   -388.8  -348.0  1.8
C14   -461.0  -322.3  -114.6
C15   -419.4  -220.8  -199.7
C16   -306.5  -145.9  -168.7
C17   122.0   91.8    28.3
H18   361.9   395.9   134.6
H19   352.1   482.6   -28.1
H20   104.9   301.6   -167.2
H21   252.9   384.5   -214.0
H22   244.2   207.6   -218.4
H23   405.5   187.8   185.7
H24   351.7   -11.9   319.3
H25   151.0   -146.1  267.1
H26   -41.5   -188.3  143.6
H27   -99.8   -6.7    -95.1
H28   -222.5  -293.9  124.1
H29   -420.9  -426.3  69.1
H30   -549.0  -380.6  -138.0
H31   -474.8  -199.5  -290.1
H32   -274.6  -66.7   -235.3
H33   57.8    120.9   -53.6

Bonds of each atom but hydrogen, with their lengths:
C1: C2 133.9, H18 108.1, H19 108.1
C2: C1 133.9, C3 150.2, C4 148.3
C3: C2 150.2, H20 109.0, H21 108.8, H22 109.1
C4: C2 148.3, C5 140.3, C17 139.2
C5: C4 140.3, C6 138.5, H23 108.1
C6: C5 138.5, C7 139.1, H24 108.1
C7: C6 139.1, C8 139.4, H25 108.2
C8: C7 139.4, C9 146.5, C17 140.1
C9: C8 146.5, C10 134.3, H26 108.5
C10: C9 134.3, C11 146.4, H27 108.4
C11: C10 146.4, C12 140.1, C16 139.8
C12: C11 140.1, C13 138.6, H28 108.1
C13: C12 138.6, C14 139.4, H29 108.1
C14: C13 139.4, C15 138.8, H30 108.1
C15: C14 138.8, C16 139.0, H31 108.1
C16: C11 139.8, C15 139.0, H32 108.3
C17: C4 139.2, C8 140.1, H33 108.1

Double bonds: C1=C2, C9=C10
Aromatic bonds: C4:C5, C4:C17, C5:C6, C6:C7, C7:C8, C8:C17, C11:C12, C11:C16, C12:C13, C13:C14, C14:C15, C15:C16

SMILES: C=C(C)c1cccc(/C=C/c2ccccc2)c1

atom  x (pm)  y (pm)  z (pm)
C1    256.6   268.0   -165.3
C2    169.1   154.8   -123.6
C3    80.6    153.9   -23.8
C4    -3.1    43.8    25.0
C5    -127.5  74.8    80.8
C6    -211.1  -25.0   128.4
C7    -172.6  -159.1  123.3
C8    -264.1  -266.9  174.0
C9    -47.5   -189.4  70.3
C10   36.5    -89.9   21.9
N11   189.9   34.0    -205.1
O12   301.9   -15.7   -201.5
O13   96.8    -6.8    -272.6
H14   235.1   355.2   -104.3
H15   239.8   293.1   -270.0
H16   361.6   241.2   -153.5
H17   69.3    248.5   28.0
H18   -159.0  178.2   85.9
H19   -307.4  1.3     170.3
H20   -214.8  -363.9  172.6
H21   -353.6  -273.7  112.1
H22   -296.3  -246.3  276.0
H23   -14.5   -292.5  67.1
H24   134.0   -117.4  -16.1

Bonds of each atom but hydrogen, with their lengths:
C1: C2 149.0, H14 108.6, H15 109.0, H16 109.0
C2: C1 149.0, C3 133.4, N11 147.2
C3: C2 133.4, C4 146.7, H17 108.4
C4: C3 146.7, C5 139.8, C10 139.5
C5: C4 139.8, C6 138.6, H18 108.2
C6: C5 138.6, C7 139.6, H19 108.3
C7: C6 139.6, C8 150.2, C9 139.2
C8: C7 150.2, H20 108.8, H21 109.0, H22 108.9
C9: C7 139.2, C10 138.9, H23 108.3
C10: C4 139.5, C9 138.9, H24 108.2
N11: C2 147.2, O12 122.6, O13 122.0
O12: N11 122.6
O13: N11 122.0

Double bonds: C2=C3, N11=O12
Aromatic bonds: C4:C5, C4:C10, C5:C6, C6:C7, C7:C9, C9:C10

SMILES: C/C(=C/c1ccc(C)cc1)[N+](=O)[O-]

atom  x (pm)  y (pm)  z (pm)
N1    183.9   -119.0  -278.8
C2    153.3   -33.6   -166.5
C3    22.1    -61.6   -95.3
O4    -53.8   -148.4  -133.0
C5    -7.0    24.4    22.6
C6    -119.1  6.7     92.8
C7    -155.5  87.8    211.2
O8    -62.2   186.1   235.3
Br9   -169.2  -36.9   366.4
H10   187.4   -215.2  -247.7
H11   107.5   -115.6  -345.2
H12   151.1   70.8    -198.9
H13   233.4   -39.5   -92.4
H14   64.4    100.8   50.2
H15   -188.8  -70.8   63.8
H16   -257.2  126.1   204.3
H17   -90.4   237.6   311.3

Bonds of each atom but hydrogen, with their lengths:
N1: C2 144.4, H10 101.2, H11 101.3
C2: N1 144.4, C3 151.9, H12 109.3, H13 109.3
C3: C2 151.9, O4 121.3, C5 148.8
O4: C3 121.3
C5: C3 148.8, C6 133.4, H14 108.2
C6: C5 133.4, C7 148.1, H15 108.2
C7: C6 148.1, O8 137.7, Br9 199.6, H16 108.9
O8: C7 137.7, H17 96.0
Br9: C7 199.6

Double bonds: C3=O4, C5=C6

SMILES: NCC(=O)/C=C/[C@H](O)Br

atom  x (pm)  y (pm)  z (pm)
C1    -143.7  254.4   6.0
O2    -165.0  131.8   75.8
C3    -117.4  21.1    18.6
C4    -147.0  -97.9   105.7
C5    -100.7  -75.7   249.8
N6    32.9    -60.2   263.6
O7    -179.4  -72.9   342.1
N8    -59.2   28.1    -94.7
C9    -8.0    -90.2   -156.8
S10   167.5   -108.7  -126.3
C11   237.5   39.5    -190.7
O12   187.4   -108.3  16.5
O13   213.3   -220.4  -203.4
H14   -189.1  330.7   68.2
H15   -37.2   272.9   -6.1
H16   -190.5  251.0   -92.1
H17   -254.6  -112.5  109.8
H18   -99.9   -187.8  66.8
H19   68.8    -51.0   356.8
H20   96.1    -75.1   186.5
H21   -18.6   -83.8   -265.0
H22   -49.4   -185.8  -123.7
H23   343.4   35.8    -166.0
H24   223.4   40.9    -298.4
H25   189.1   124.1   -143.0

Bonds of each atom but hydrogen, with their lengths:
C1: O2 142.7, H14 108.4, H15 108.8, H16 108.7
O2: C1 142.7, C3 133.4
C3: O2 133.4, C4 150.4, N8 127.6
C4: C3 150.4, C5 153.0, H17 108.7, H18 108.7
C5: C4 153.0, N6 135.2, O7 121.3
N6: C5 135.2, H19 100.3, H20 100.8
O7: C5 121.3
N8: C3 127.6, C9 143.1
C9: N8 143.1, S10 179.1, H21 108.9, H22 109.3
S10: C9 179.1, C11 176.1, O12 144.2, O13 143.2
C11: S10 176.1, H23 108.8, H24 108.6, H25 108.5
O12: S10 144.2
O13: S10 143.2

Double bonds: C3=N8, C5=O7, S10=O12, S10=O13

SMILES: CO/C(CC(N)=O)=N/CS(C)(=O)=O

atom  x (pm)  y (pm)  z (pm)
C1    -376.6  -96.3   -7.8
C2    -250.2  -149.1  54.7
O3    -208.7  -109.7  162.1
N4    -184.2  -244.4  -18.5
C5    -54.2   -287.5  18.9
O6    48.7    -196.8  -25.5
C7    64.3    -192.6  -159.1
O8    0.3     -263.0  -234.3
C9    161.9   -93.5   -207.4
C10   236.7   -7.2    -137.2
C11   246.7   13.6    11.2
C12   163.7   133.1   52.7
C13   36.7    115.1   107.3
C14   -41.1   224.9   142.1
C15   6.9     354.0   122.6
C16   133.5   372.7   68.2
C17   211.5   262.8   33.7
H18   -419.5  -165.3  -79.9
H19   -448.4  -75.2   70.8
H20   -353.1  -2.8    -58.5
H21   -212.4  -261.3  -113.5
H22   -34.6   -385.8  -22.7
H23   -46.0   -286.7  126.9
H24   167.4   -91.9   -315.4
H25   297.3   60.7    -196.4
H26   214.3   -74.5   65.3
H27   351.4   32.6    35.5
H28   -1.9    15.4    123.4
H29   -139.1  208.8   185.1
H30   -53.6   439.4   150.0
H31   172.0   472.7   53.4
H32   310.4   278.0   -7.6

Bonds of each atom but hydrogen, with their lengths:
C1: C2 150.6, H18 108.6, H19 108.5, H20 108.9
C2: C1 150.6, O3 121.7, N4 137.1
O3: C2 121.7
N4: C2 137.1, C5 142.0, H21 100.5
C5: N4 142.0, O6 144.2, H22 108.5, H23 108.3
O6: C5 144.2, C7 134.6
C7: O6 134.6, O8 121.3, C9 147.2
O8: C7 121.3
C9: C7 147.2, C10 134.1, H24 108.2
C10: C9 134.1, C11 150.2, H25 108.6
C11: C10 150.2, C12 151.3, H26 108.3, H27 109.1
C12: C11 151.3, C13 139.4, C17 139.5
C13: C12 139.4, C14 139.0, H28 108.1
C14: C13 139.0, C15 139.1, H29 108.2
C15: C14 139.1, C16 139.1, H30 108.2
C16: C15 139.1, C17 139.1, H31 108.2
C17: C12 139.5, C16 139.1, H32 108.2

Double bonds: C2=O3, C7=O8, C9=C10
Aromatic bonds: C12:C13, C12:C17, C13:C14, C14:C15, C15:C16, C16:C17

SMILES: CC(=O)NCOC(=O)/C=C\Cc1ccccc1

atom  x (pm)  y (pm)  z (pm)
C1    322.7   108.2   -26.8
C2    198.4   71.7    48.4
O3    152.8   130.7   142.4
O4    140.6   -38.9   -4.8
C5    17.4    -79.9   57.2
C6    -2.1    -224.2  14.7
O7    101.8   -307.4  61.2
C8    -97.4   6.0     12.4
C9    -109.6  47.1    -119.9
C10   -221.0  121.4   -157.1
N11   -318.9  155.9   -73.0
C12   -305.9  116.0   53.6
C13   -198.3  41.9    101.0
H14   295.2   143.2   -126.1
H15   386.6   21.0    -38.7
H16   375.1   186.7   26.5
H17   29.1    -74.0   165.3
H18   -94.6   -261.5  58.1
H19   -11.3   -228.3  -94.3
H20   184.0   -272.8  25.5
H21   -33.4   22.9    -192.7
H22   -232.5  154.7   -259.4
H23   -385.4  145.3   121.0
H24   -192.9  14.2    205.3

Bonds of each atom but hydrogen, with their lengths:
C1: C2 149.8, H14 108.8, H15 108.8, H16 108.4
C2: C1 149.8, O3 120.0, O4 135.7
O3: C2 120.0
O4: C2 135.7, C5 143.9
C5: O4 143.9, C6 151.7, C8 150.2, H17 108.9
C6: C5 151.7, O7 141.0, H18 108.8, H19 109.5
O7: C6 141.0, H20 96.1
C8: C5 150.2, C9 139.1, C13 139.0
C9: C8 139.1, C10 139.0, H21 108.1
C10: C9 139.0, N11 133.6, H22 108.2
N11: C10 133.6, C12 133.4
C12: N11 133.4, C13 139.0, H23 108.3
C13: C8 139.0, C12 139.0, H24 108.1

Double bond: C2=O3
Aromatic bonds: C8:C9, C8:C13, C9:C10, C10:N11, N11:C12, C12:C13

SMILES: CC(=O)O[C@H](CO)c1ccncc1

atom  x (pm)  y (pm)  z (pm)
N1    -75.6   334.0   131.4
C2    -108.7  214.7   57.2
C3    7.4     122.5   28.1
O4    121.9   145.1   60.6
C5    -23.7   -7.0    -47.4
O6    -135.5  -32.4   -83.9
C7    96.4    -96.1   -72.7
O8    59.3    -212.9  -144.2
C9    36.5    -321.0  -67.9
F10   148.3   -364.7  -8.4
F11   -51.3   -297.3  30.0
F12   -9.9    -417.0  -144.8
H13   -35.1   309.3   220.7
H14   -4.4    386.7   82.6
H15   -154.5  241.0   -38.4
H16   -184.9  157.0   109.9
H17   146.0   -119.7  21.4
H18   168.1   -42.3   -134.2

Bonds of each atom but hydrogen, with their lengths:
N1: C2 144.3, H13 101.1, H14 101.1
C2: N1 144.3, C3 151.1, H15 109.2, H16 109.1
C3: C2 151.1, O4 121.1, C5 153.1
O4: C3 121.1
C5: C3 153.1, O6 120.3, C7 151.7
O6: C5 120.3
C7: C5 151.7, O8 141.9, H17 109.0, H18 108.7
O8: C7 141.9, C9 134.3
C9: O8 134.3, F10 134.0, F11 133.6, F12 131.5
F10: C9 134.0
F11: C9 133.6
F12: C9 131.5

Double bonds: C3=O4, C5=O6

SMILES: NCC(=O)C(=O)COC(F)(F)F

atom  x (pm)  y (pm)  z (pm)
N1    -85.5   121.4   -172.1
C2    -39.7   15.8    -103.9
O3    -70.7   -101.0  -117.1
C4    65.7    48.9    0.3
O5    120.1   154.9   14.2
C6    105.7   -74.2   83.1
O7    208.5   -131.4  83.4
N8    -6.7    -112.3  180.2
O9    -95.4   -27.7   186.2
O10   1.6     -215.8  241.4
H11   -154.6  108.4   -243.6
H12   -49.1   212.8   -152.1

Bonds of each atom but hydrogen, with their lengths:
N1: C2 133.8, H11 100.3, H12 100.4
C2: N1 133.8, O3 121.6, C4 151.9
O3: C2 121.6
C4: C2 151.9, O5 120.0, C6 153.7
O5: C4 120.0
C6: C4 153.7, O7 117.6, N8 153.3
O7: C6 117.6
N8: C6 153.3, O9 122.7, O10 120.5
O9: N8 122.7
O10: N8 120.5

Double bonds: C2=O3, C4=O5, C6=O7, N8=O9

SMILES: NC(=O)C(=O)C(=O)[N+](=O)[O-]